Calculated positions (Å), relaxed molecules. Atoms in the order of the SMILES, hydrogens last

{"atoms": ["C", "S", "O", "O", "C", "C", "C", "C", "C", "C", "F", "C", "C", "N", "O", "H", "H", "H", "H", "H", "H", "H", "H", "H", "H"],
 "positions": [[-2.41, -2.94, -0.032], [-0.685, -2.604, 0.057], [0.03, -3.618, -0.659], [-0.335, -2.329, 1.42], [-0.458, -1.092, -0.849], [0.931, -0.522, -0.866], [1.05, 0.736, -0.033], [1.194, 1.976, -0.649], [1.317, 3.138, 0.104], [1.286, 3.034, 1.482], [1.402, 4.151, 2.22], [1.141, 1.82, 2.128], [1.023, 0.668, 1.36], [-1.497, -0.645, -1.436], [-1.211, 0.512, -2.154], [-2.699, -3.064, -1.07], [-2.531, -3.87, 0.521], [-2.956, -2.132, 0.441], [1.621, -1.284, -0.507], [1.183, -0.304, -1.904], [1.204, 2.038, -1.728], [1.433, 4.107, -0.359], [1.125, 1.785, 3.207], [0.901, -0.291, 1.846], [-2.062, 0.733, -2.541]]}

Bonds of each atom but hydrogen, with their lengths:
C1: S2 1.760, H16 1.085, H17 1.089, H18 1.084
S2: C1 1.760, O3 1.433, O4 1.434, C5 1.777
O3: S2 1.433
O4: S2 1.434
C5: S2 1.777, C6 1.502, N14 1.274
C6: C5 1.502, C7 1.513, H19 1.089, H20 1.090
C7: C6 1.513, C8 1.392, C13 1.395
C8: C7 1.392, C9 1.390, H21 1.081
C9: C8 1.390, C10 1.382, H22 1.080
C10: C9 1.382, F11 1.344, C12 1.383
F11: C10 1.344
C12: C10 1.383, C13 1.390, H23 1.080
C13: C7 1.395, C12 1.390, H24 1.082
N14: C5 1.274, O15 1.391
O15: N14 1.391, H25 0.961

Double bonds: S2=O3, S2=O4, C5=N14
Aromatic bonds: C7:C8, C7:C13, C8:C9, C9:C10, C10:C12, C12:C13

SMILES: CS(=O)(=O)/C(Cc1ccc(F)cc1)=N/O

{"atoms": ["O", "C", "O", "C", "C", "C", "C", "C", "O", "C", "F", "F", "F", "H", "H", "H", "H", "H", "H", "H"],
 "positions": [[0.983, 0.363, 4.159], [1.412, 0.966, 3.213], [2.005, 2.172, 3.325], [1.396, 0.502, 1.78], [0.569, -0.728, 1.59], [-0.138, -1.028, 0.492], [-0.233, -0.216, -0.707], [-0.964, -0.608, -1.75], [-1.02, 0.187, -2.882], [-1.83, -0.255, -3.864], [-1.766, 0.604, -4.86], [-1.466, -1.458, -4.311], [-3.097, -0.357, -3.463], [1.999, 2.392, 4.265], [1.067, 1.335, 1.161], [2.441, 0.319, 1.508], [0.56, -1.42, 2.421], [-0.691, -1.96, 0.483], [0.299, 0.722, -0.777], [-1.528, -1.529, -1.788]]}

Bonds of each atom but hydrogen, with their lengths:
O1: C2 1.201
C2: O1 1.201, O3 1.349, C4 1.506
O3: C2 1.349, H14 0.965
C4: C2 1.506, C5 1.494, H15 1.089, H16 1.095
C5: C4 1.494, C6 1.340, H17 1.081
C6: C5 1.340, C7 1.451, H18 1.084
C7: C6 1.451, C8 1.333, H19 1.081
C8: C7 1.333, O9 1.384, H20 1.081
O9: C8 1.384, C10 1.348
C10: O9 1.348, F11 1.317, F12 1.334, F13 1.333
F11: C10 1.317
F12: C10 1.334
F13: C10 1.333

Double bonds: O1=C2, C5=C6, C7=C8

SMILES: O=C(O)C/C=C\C=C\OC(F)(F)F

{"atoms": ["C", "C", "C", "C", "C", "Br", "C", "C", "H", "H", "H", "H", "H", "H", "H"],
 "positions": [[2.665, -1.332, 0.452], [1.924, -0.452, 0.811], [0.987, 0.597, 1.209], [-0.425, 0.333, 0.689], [-0.499, 0.214, -0.826], [0.008, 1.918, -1.668], [-1.822, -0.16, -1.288], [-2.929, -0.489, -1.634], [3.331, -2.101, 0.149], [1.344, 1.557, 0.837], [0.959, 0.661, 2.296], [-1.096, 1.126, 1.017], [-0.795, -0.609, 1.099], [0.247, -0.488, -1.191], [-3.9, -0.775, -1.95]]}

Bonds of each atom but hydrogen, with their lengths:
C1: C2 1.205, H9 1.061
C2: C1 1.205, C3 1.462
C3: C2 1.462, C4 1.528, H10 1.090, H11 1.089
C4: C3 1.528, C5 1.521, H12 1.089, H13 1.092
C5: C4 1.521, Br6 1.967, C7 1.450, H14 1.087
Br6: C5 1.967
C7: C5 1.450, C8 1.206
C8: C7 1.206, H15 1.060

Triple bonds: C1#C2, C7#C8

SMILES: C#CCC[C@H](Br)C#C

{"atoms": ["C", "C", "C", "O", "C", "C", "C", "O", "O", "C", "O", "C", "C", "O", "H", "H", "H", "H", "H", "H", "H", "H", "H", "H", "H", "H"],
 "positions": [[-0.141, 3.541, -1.377], [0.424, 2.491, -0.798], [-0.249, 1.172, -0.603], [-0.089, 0.798, 0.763], [-0.608, -0.386, 1.111], [-1.266, -1.251, 0.327], [-1.745, -2.499, 0.933], [-1.608, -2.832, 2.088], [-2.377, -3.259, 0.019], [-2.874, -4.499, 0.527], [1.699, 2.632, -0.26], [2.652, 1.734, -0.627], [3.894, 1.941, 0.179], [2.491, 0.913, -1.486], [-1.166, 3.487, -1.711], [0.41, 4.458, -1.516], [-1.309, 1.275, -0.842], [0.197, 0.408, -1.238], [-0.443, -0.609, 2.156], [-1.461, -1.09, -0.72], [-3.603, -4.321, 1.314], [-3.335, -4.997, -0.318], [-2.06, -5.098, 0.928], [4.665, 1.261, -0.165], [3.674, 1.759, 1.23], [4.228, 2.972, 0.085]]}

Bonds of each atom but hydrogen, with their lengths:
C1: C2 1.326, H15 1.079, H16 1.079
C2: C1 1.326, C3 1.494, O11 1.391
C3: C2 1.494, O4 1.425, H17 1.091, H18 1.089
O4: C3 1.425, C5 1.339
C5: O4 1.339, C6 1.340, H19 1.081
C6: C5 1.340, C7 1.468, H20 1.077
C7: C6 1.468, O8 1.210, O9 1.346
O8: C7 1.210
O9: C7 1.346, C10 1.429
C10: O9 1.429, H21 1.087, H22 1.084, H23 1.087
O11: C2 1.391, C12 1.360
C12: O11 1.360, C13 1.495, O14 1.199
C13: C12 1.495, H24 1.084, H25 1.089, H26 1.088
O14: C12 1.199

Double bonds: C1=C2, C5=C6, C7=O8, C12=O14

SMILES: C=C(CO/C=C/C(=O)OC)OC(C)=O